**Acidities, calculated (gas phase, 298.15 K, ±0.02 eV)**

**O=CCC(O)C(F)F**

{"ion_formed": "O=C[CH-]C(O)C(F)F", "atom": "C", "deprotonation_enthalpy_ev": 14.974}
{"ion_formed": "O=CCC([O-])C(F)F", "atom": "O", "deprotonation_enthalpy_ev": 15.441}

**O=CCC(O)C1CC1**

{"ion_formed": "O=C[CH-]C(O)C1CC1", "atom": "C", "deprotonation_enthalpy_ev": 15.343}
{"ion_formed": "O=CCC([O-])C1CC1", "atom": "O", "deprotonation_enthalpy_ev": 15.745}

**O=CCC(O)C1CCC1**

{"ion_formed": "O=C[CH-]C(O)C1CCC1", "atom": "C", "deprotonation_enthalpy_ev": 15.321}
{"ion_formed": "O=CCC([O-])C1CCC1", "atom": "O", "deprotonation_enthalpy_ev": 15.768}

**O=CCC(O)C1CO1**

{"ion_formed": "O=C[CH-]C(O)C1CO1", "atom": "C", "deprotonation_enthalpy_ev": 15.202}
{"ion_formed": "O=CCC([O-])C1CO1", "atom": "O", "deprotonation_enthalpy_ev": 15.655}

**O=CCC(O)CF**

{"ion_formed": "O=C[CH-]C(O)CF", "atom": "C", "deprotonation_enthalpy_ev": 15.179}
{"ion_formed": "O=CCC([O-])CF", "atom": "O", "deprotonation_enthalpy_ev": 15.596}

**OB(O)CC(O)C1CO1**

{"ion_formed": "[O-]B(O)CC(O)C1CO1", "atom": "O", "deprotonation_enthalpy_ev": 14.964}

**OC(CCl)CCl**

{"ion_formed": "[O-]C(CCl)CCl", "atom": "O", "deprotonation_enthalpy_ev": 15.553}

**OC(CS)CCl**

{"ion_formed": "OC(C[S-])CCl", "atom": "S", "deprotonation_enthalpy_ev": 14.682}

**OC(Cl)CS**

{"ion_formed": "OC(Cl)C[S-]", "atom": "S", "deprotonation_enthalpy_ev": 14.667}

**OC(F)CCF**

{"ion_formed": "[O-]C(F)CCF", "atom": "O", "deprotonation_enthalpy_ev": 15.261}

**OC(F)Cc1ccco1**

{"ion_formed": "[O-]C(F)Cc1ccco1", "atom": "O", "deprotonation_enthalpy_ev": 15.282}

**OC(O)CC(F)(F)F**

{"ion_formed": "[O-]C(O)CC(F)(F)F", "atom": "O", "deprotonation_enthalpy_ev": 15.352}